**Reaction energies (computed, isolated molecules, 298.15 K, ±0.6 kcal/mol)**

reaction,type,heat of reaction (kcal/mol),Gibbs energy of reaction (kcal/mol)
CC(=O)OCC(C)(C)C=O + C → CC(=O)OCC(C)C + CC=O,exchange of groups with methane,3.9,1.1
CC(=O)OCC(C)(C)C=O + [H][H] → CC(=O)OCC(C)(C)CO,hydrogenation of the C=O bond,-20.8,-11.1